## Bond dissociation enthalpy by substituent (computed, gas phase, 298.15 K, machine-learned potential, ±0.5 kcal/mol)

| substituent | molecule | product | bond dissociation enthalpy (kcal/mol) |
| --- | --- | --- | --- |
| acetamido | CC(=O)NCNC(=O)CS(C)=O | CC(=O)NC[N]C(=O)CS(C)=O + [H] | 114.6 |
| isopropenyl | C=C(C)CNC(=O)CS(C)=O | C=C(C)C[N]C(=O)CS(C)=O + [H] | 112.8 |
| carboxymethyl | CS(=O)CC(=O)NCCC(=O)O | CS(=O)CC(=O)[N]CCC(=O)O + [H] | 111.9 |
| ethyl | CCCNC(=O)CS(C)=O | CCC[N]C(=O)CS(C)=O + [H] | 113.3 |
| allyl | C=CCCNC(=O)CS(C)=O | C=CCC[N]C(=O)CS(C)=O + [H] | 112.3 |
| trifluoromethoxy | CS(=O)CC(=O)NCOC(F)(F)F | CS(=O)CC(=O)[N]COC(F)(F)F + [H] | 113.1 |
| methoxycarbonyl | COC(=O)CNC(=O)CS(C)=O | COC(=O)C[N]C(=O)CS(C)=O + [H] | 114.5 |
| H | CNC(=O)CS(C)=O | C[N]C(=O)CS(C)=O + [H] | 110.0 |